Computed bonds broken and formed (gas phase, 298.15 K, bond dissociation enthalpies in kJ/mol, machine-learned potential, ±2 kJ/mol)

CC(C)c1nccs1 + ClCl (chlorine) → CC(C)Cl + Clc1nccs1: ΔH -74.8 kJ/mol
  broken: C-C in CC(C)c1nccs1 429.3, Cl-Cl in ClCl (chlorine) 242.0
  formed: C-Cl in CC(C)Cl 356.8, C-Cl in Clc1nccs1 389.3